Conformers of CN1CO[C@H]2CCCC[C@@]21[N+](=O)[O-] (calculated, gas phase, atoms numbered as in the SMILES, hydrogens last, ±0.1 kcal/mol)

conformer: shape | relative energy (kcal/mol)
1: C9-C10-N11-O12 -35°; O4 on C5 equatorial; N11 on C10 axial; N2 on C10 equatorial | 0.00
2: C9-C10-N11-O12 150°; O4 on C5 equatorial; N11 on C10 axial; N2 on C10 equatorial | 4.65